Bond strengths (computed, isolated molecules, 298.15 K, ±2 kJ/mol):

CC(=O)NCOC(=O)C1(Cl)Sc2cn[nH]c21

bond,radicals formed,bond dissociation enthalpy (kJ/mol)
C-Cl,CC(=O)NCOC(=O)[C]1Sc2cn[nH]c21 + chlorine atom ([Cl]),275
C-O,[CH2]NC(C)=O + [O]C(=O)C1(Cl)Sc2cn[nH]c21,338
C-C,CC(=O)NCO[C]=O + Cl[C]1Sc2cn[nH]c21,338
C-C,methyl radical ([CH3]) + O=[C]NCOC(=O)C1(Cl)Sc2cn[nH]c21,376
N-H,CC(=O)NCOC(=O)C1(Cl)SC2=C1[N]N=C2 + hydrogen atom ([H]),407
C-N,acetyl radical (C[C]=O) + [NH]COC(=O)C1(Cl)Sc2cn[nH]c21,412
C-H,[CH2]C(=O)NCOC(=O)C1(Cl)Sc2cn[nH]c21 + hydrogen atom ([H]),413
C-N,CC([NH])=O + [CH2]OC(=O)C1(Cl)Sc2cn[nH]c21,417
C-H,CC(=O)N[CH]OC(=O)C1(Cl)Sc2cn[nH]c21 + hydrogen atom ([H]),417
C-O,CC(=O)NC[O] + O=[C]C1(Cl)Sc2cn[nH]c21,422
N-H,CC(=O)[N]COC(=O)C1(Cl)Sc2cn[nH]c21 + hydrogen atom ([H]),468
C-H,CC(=O)NCOC(=O)C1(Cl)Sc2[c]n[nH]c21 + hydrogen atom ([H]),496

CC(C)c1ccc(O)cc1

bond,radicals formed,bond dissociation enthalpy (kJ/mol)
C-C,methyl radical ([CH3]) + C[CH]c1ccc(O)cc1,319
O-H,CC(C)c1ccc([O])cc1 + hydrogen atom ([H]),360
C-H,C[C](C)c1ccc(O)cc1 + hydrogen atom ([H]),363
C-C,isopropyl radical (C[CH]C) + Oc1cc[c]cc1,424
C-H,[CH2]C(C)c1ccc(O)cc1 + hydrogen atom ([H]),425
C-O,CC(C)c1cc[c]cc1 + hydroxyl radical ([OH]),465
C-H,CC(C)c1[c]cc(O)cc1 + hydrogen atom ([H]),469
C-H,CC(C)c1c[c]c(O)cc1 + hydrogen atom ([H]),473

COc1ccc(CPC(C)=O)cc1

bond,radicals formed,bond dissociation enthalpy (kJ/mol)
C-P,[CH2]c1ccc(OC)cc1 + CC(=O)[PH],262
C-O,methyl radical ([CH3]) + CC(=O)PCc1ccc([O])cc1,265
C-P,COc1ccc(C[PH])cc1 + acetyl radical (C[C]=O),272
C-C,COc1ccc(CP[C]=O)cc1 + methyl radical ([CH3]),333
P-H,COc1ccc(C[P]C(C)=O)cc1 + hydrogen atom ([H]),338
C-H,COc1ccc([CH]PC(C)=O)cc1 + hydrogen atom ([H]),365
C-H,[CH2]C(=O)PCc1ccc(OC)cc1 + hydrogen atom ([H]),403
C-H,[CH2]Oc1ccc(CPC(C)=O)cc1 + hydrogen atom ([H]),408
C-C,COc1cc[c]cc1 + [CH2]PC(C)=O,423
C-O,methoxy radical (C[O]) + CC(=O)PCc1cc[c]cc1,426
C-H,COc1[c]cc(CPC(C)=O)cc1 + hydrogen atom ([H]),471
C-H,COc1c[c]c(CPC(C)=O)cc1 + hydrogen atom ([H]),474